Conformers of CC(=O)[C@H]1Cc2cccc(/C=N/[C@H]3CC[C@H](S(C)(=O)=O)O3)c2C1 (calculated, isolated molecules, atoms numbered as in the SMILES, hydrogens last, ±0.1 kcal/mol)

| conformer | shape | relative energy (kcal/mol) |
| --- | --- | --- |
| 1 | C1-C2-C4-C5 -176°; C9-C10-C11-N12 -178°; C11-N12-C13-C14 122°; C15-C16-S17-C18 -169° | 0.00 |
| 2 | C1-C2-C4-C5 -180°; C9-C10-C11-N12 174°; C11-N12-C13-C14 -119°; C15-C16-S17-C18 -175° | 0.28 |
| 3 | C1-C2-C4-C5 -175°; C9-C10-C11-N12 1°; C11-N12-C13-C14 -115°; C15-C16-S17-C18 -169° | 0.40 |
| 4 | C1-C2-C4-C5 64°; C9-C10-C11-N12 0°; C11-N12-C13-C14 129°; C15-C16-S17-C18 -170° | 0.60 |
| 5 | C1-C2-C4-C5 -61°; C9-C10-C11-N12 -176°; C11-N12-C13-C14 -120°; C15-C16-S17-C18 -175° | 1.07 |